## Computed conformers (gas phase, atoms numbered as in the SMILES, hydrogens last, ±0.4 kJ/mol)

### C=C[C@H](N/C=C\C1CCC1)C(=O)O

conformer: shape | energy above the lowest (kJ/mol)
1: C1-C2-C3-N4 5°; C2-C3-N4-C5 83°; C3-N4-C5-C6 160°; C5-C6-C7-C8 -75°; C2-C3-C11-O12 128° | 0.00
2: C1-C2-C3-N4 -12°; C2-C3-N4-C5 88°; C3-N4-C5-C6 -143°; C5-C6-C7-C8 -131°; C2-C3-C11-O12 -37° | 2.23
3: C1-C2-C3-N4 -17°; C2-C3-N4-C5 -54°; C3-N4-C5-C6 153°; C5-C6-C7-C8 142°; C2-C3-C11-O12 -28° | 3.62
4: C1-C2-C3-N4 -16°; C2-C3-N4-C5 -73°; C3-N4-C5-C6 -150°; C5-C6-C7-C8 -171°; C2-C3-C11-O12 -3° | 8.52

### CO/C(CC1CCC1)=N\CC(C)=O

1: C1-O2-C3-C4 -3°; O2-C3-C4-C5 176°; C3-C4-C5-C6 -176°; C3-N9-C10-C11 -179°; N9-C10-C11-C12 -16° | 0.00
2: C1-O2-C3-C4 -41°; O2-C3-C4-C5 -65°; C3-C4-C5-C6 -170°; C3-N9-C10-C11 -67°; N9-C10-C11-C12 -175° | 1.13
3: C1-O2-C3-C4 -15°; O2-C3-C4-C5 -81°; C3-C4-C5-C6 -171°; C3-N9-C10-C11 78°; N9-C10-C11-C12 169° | 1.97
4: C1-O2-C3-C4 -20°; O2-C3-C4-C5 -78°; C3-C4-C5-C6 -64°; C3-N9-C10-C11 -177°; N9-C10-C11-C12 -23° | 2.69
5: C1-O2-C3-C4 -18°; O2-C3-C4-C5 -78°; C3-C4-C5-C6 -65°; C3-N9-C10-C11 179°; N9-C10-C11-C12 19° | 2.95

### CC(C)(C)COC(=O)c1cccc(Br)c1

1: C1-C2-C5-O6 61°; C2-C5-O6-C7 -180°; C5-O6-C7-O8 0°; O6-C7-C9-C10 -180° | 0.00
2: C1-C2-C5-O6 -61°; C2-C5-O6-C7 180°; C5-O6-C7-O8 0°; O6-C7-C9-C10 0° | 0.80
3: C1-C2-C5-O6 -63°; C2-C5-O6-C7 107°; C5-O6-C7-O8 2°; O6-C7-C9-C10 -177° | 1.43
4: C1-C2-C5-O6 -180°; C2-C5-O6-C7 104°; C5-O6-C7-O8 2°; O6-C7-C9-C10 -2° | 2.06

### CC[C@H]1c2ncc(OC)cc2NC[C@@H]1SC

1: C1-C2-C3-C4 -66°; C6-C7-O8-C9 1°; C13-C14-S15-C16 74° | 0.00
2: C1-C2-C3-C4 -65°; C6-C7-O8-C9 -180°; C13-C14-S15-C16 75° | 1.02
3: C1-C2-C3-C4 166°; C6-C7-O8-C9 -180°; C13-C14-S15-C16 161° | 2.55
4: C1-C2-C3-C4 165°; C6-C7-O8-C9 0°; C13-C14-S15-C16 -83° | 3.38
5: C1-C2-C3-C4 164°; C6-C7-O8-C9 -179°; C13-C14-S15-C16 -83° | 3.92

### COc1ccc(CC(=O)CC#N)cc1

1: C1-O2-C3-C4 0°; C5-C6-C7-C8 -110°; C6-C7-C8-O9 -118°; C7-C8-C10-C11 41° | 0.00
2: C1-O2-C3-C4 180°; C5-C6-C7-C8 -107°; C6-C7-C8-O9 -117°; C7-C8-C10-C11 43° | 0.90
3: C1-O2-C3-C4 -179°; C5-C6-C7-C8 -107°; C6-C7-C8-O9 -130°; C7-C8-C10-C11 170° | 8.72
4: C1-O2-C3-C4 -1°; C5-C6-C7-C8 94°; C6-C7-C8-O9 6°; C7-C8-C10-C11 -32° | 10.54

### CC(C)c1ccc(N(C)C)o1

1: C1-C2-C4-C5 5°; C6-C7-N8-C9 5° | 0.00
2: C1-C2-C4-C5 -117°; C6-C7-N8-C9 -134° | 0.16
3: C1-C2-C4-C5 -122°; C6-C7-N8-C9 -6° | 1.38